# Conformers, calculated (isolated molecules, atoms numbered as in the SMILES, hydrogens last, machine-learned potential, ±0.004 eV)

## N#C/C=C\C=C\S

| conformer | shape | ΔE (eV) |
| --- | --- | --- |
| 1 | C3-C4-C5-C6 180°; C5-C6-S7-H12 -1° | 0.000 |
| 2 | C3-C4-C5-C6 -180°; C5-C6-S7-H12 -179° | 0.025 |
| 3 | C3-C4-C5-C6 0°; C5-C6-S7-H12 180° | 0.139 |

## COCC[C@@H](Br)c1cccs1

| conformer | shape | ΔE (eV) |
| --- | --- | --- |
| 1 | C1-O2-C3-C4 178°; O2-C3-C4-C5 -60°; C3-C4-C5-Br6 176°; C4-C5-C7-C8 126° | 0.000 |
| 2 | C1-O2-C3-C4 176°; O2-C3-C4-C5 -59°; C3-C4-C5-Br6 177°; C4-C5-C7-C8 -56° | 0.027 |
| 3 | C1-O2-C3-C4 -75°; O2-C3-C4-C5 -58°; C3-C4-C5-Br6 173°; C4-C5-C7-C8 124° | 0.064 |
| 4 | C1-O2-C3-C4 78°; O2-C3-C4-C5 57°; C3-C4-C5-Br6 67°; C4-C5-C7-C8 134° | 0.076 |
| 5 | C1-O2-C3-C4 179°; O2-C3-C4-C5 174°; C3-C4-C5-Br6 63°; C4-C5-C7-C8 134° | 0.077 |

## CS[C@@]1(NO)C[C@@H](C(=O)CSc2cnnc3ccccc23)CS1

| conformer | shape | ΔE (eV) |
| --- | --- | --- |
| 1 | C1-S2-C3-N4 64°; S2-C3-N4-O5 161°; C3-N4-O5-H28 111°; C6-C7-C8-O9 98°; C7-C8-C10-S11 -95° | 0.000 |
| 2 | C1-S2-C3-N4 -70°; S2-C3-N4-O5 -171°; C3-N4-O5-H28 50°; C6-C7-C8-O9 -57°; C7-C8-C10-S11 80° | 0.014 |
| 3 | C1-S2-C3-N4 63°; S2-C3-N4-O5 74°; C3-N4-O5-H28 -106°; C6-C7-C8-O9 99°; C7-C8-C10-S11 -101° | 0.040 |
| 4 | C1-S2-C3-N4 86°; S2-C3-N4-O5 -64°; C3-N4-O5-H28 -114°; C6-C7-C8-O9 132°; C7-C8-C10-S11 -65° | 0.127 |
| 5 | C1-S2-C3-N4 63°; S2-C3-N4-O5 73°; C3-N4-O5-H28 -103°; C6-C7-C8-O9 116°; C7-C8-C10-S11 -172° | 0.143 |

## O=Cc1cccc(NCO)c1

| conformer | shape | ΔE (eV) |
| --- | --- | --- |
| 1 | O1-C2-C3-C4 179°; C6-C7-N8-C9 -161°; C7-N8-C9-O10 67°; N8-C9-O10-H19 -69° | 0.000 |
| 2 | O1-C2-C3-C4 1°; C6-C7-N8-C9 -158°; C7-N8-C9-O10 -81°; N8-C9-O10-H19 -49° | 0.032 |
| 3 | O1-C2-C3-C4 0°; C6-C7-N8-C9 -23°; C7-N8-C9-O10 81°; N8-C9-O10-H19 50° | 0.039 |
| 4 | O1-C2-C3-C4 0°; C6-C7-N8-C9 22°; C7-N8-C9-O10 67°; N8-C9-O10-H19 -63° | 0.039 |
| 5 | O1-C2-C3-C4 -180°; C6-C7-N8-C9 -169°; C7-N8-C9-O10 66°; N8-C9-O10-H19 -165° | 0.075 |

## CCOC[C@@H](Oc1nnno1)c1scc(C)c1NO

| conformer | shape | ΔE (eV) |
| --- | --- | --- |
| 1 | C1-C2-O3-C4 -178°; C2-O3-C4-C5 -105°; O3-C4-C5-O6 64°; C4-C5-O6-C7 -153°; C5-O6-C7-N8 5°; hydrogen bond O19-H···N8 1.97 Å | 0.000 |
| 2 | C1-C2-O3-C4 -172°; C2-O3-C4-C5 -69°; O3-C4-C5-O6 -175°; C4-C5-O6-C7 -159°; C5-O6-C7-N8 3°; hydrogen bond O19-H···N8 2.06 Å | 0.029 |
| 3 | C1-C2-O3-C4 -174°; C2-O3-C4-C5 -72°; O3-C4-C5-O6 -175°; C4-C5-O6-C7 -159°; C5-O6-C7-N8 5°; hydrogen bond N18-H···N8 2.21 Å | 0.073 |
| 4 | C1-C2-O3-C4 -176°; C2-O3-C4-C5 -65°; O3-C4-C5-O6 -166°; C4-C5-O6-C7 -149°; C5-O6-C7-N8 5°; hydrogen bond O19-H···O3 1.95 Å | 0.125 |
| 5 | C1-C2-O3-C4 179°; C2-O3-C4-C5 176°; O3-C4-C5-O6 174°; C4-C5-O6-C7 -163°; C5-O6-C7-N8 8° | 0.206 |

## C[Si](C)(C)[C@@H]1C[C@H](NC(=O)c2ccc([N+](=O)[O-])cc2)[C@@H]1C(F)F

| conformer | shape | ΔE (eV) |
| --- | --- | --- |
| 1 | C1-Si2-C5-C6 55°; C6-C7-N8-C9 158°; C7-N8-C9-O10 -2°; N8-C9-C11-C12 21°; C13-C14-N15-O16 -1° | 0.000 |
| 2 | C1-Si2-C5-C6 176°; C6-C7-N8-C9 131°; C7-N8-C9-O10 -6°; N8-C9-C11-C12 152°; C13-C14-N15-O16 -180° | 0.010 |
| 3 | C1-Si2-C5-C6 175°; C6-C7-N8-C9 142°; C7-N8-C9-O10 -9°; N8-C9-C11-C12 -28°; C13-C14-N15-O16 0° | 0.012 |
| 4 | C1-Si2-C5-C6 52°; C6-C7-N8-C9 158°; C7-N8-C9-O10 -7°; N8-C9-C11-C12 24°; C13-C14-N15-O16 -180° | 0.021 |
| 5 | C1-Si2-C5-C6 -63°; C6-C7-N8-C9 168°; C7-N8-C9-O10 -1°; N8-C9-C11-C12 -26°; C13-C14-N15-O16 180° | 0.062 |